Enthalpies of isomers, computed (isolated molecules, 298.15 K)

**C9H16NOP (±0.2 kcal/mol)**

isomer: enthalpy above the lowest of these (kcal/mol)
C#CCC/N=C(\CP(C)C)OC: 0.0
C#CCC/N=C(/CP(C)C)OC: 4.4

**C12H13NO3 (±0.3 kcal/mol)**

CC(=O)N/C=C\[C@H](C=O)Oc1ccccc1: 0.0
CC(=O)N/C=C/[C@H](C=O)Oc1ccccc1: 3.0

**C8H11NO3 (±0.2 kcal/mol)**

OCCC/C(=N/O)c1ccco1: 0.0
OCCC/C(=N\O)c1ccco1: 0.7

**C7H8F3NO3S (±0.7 kcal/mol)**

Cn1ccc(OC(F)(F)F)c1S(C)(=O)=O: 0.0
FC(F)(F)O[C@]12CN[C@@H]3OCO[C@@]31CS2: 4.0

**C10H10F3N (±0.6 kcal/mol)**

FC(F)(F)[C@H]1CNc2ccccc2C1: 0.0
FC(F)(F)c1ccc([C@H]2CCN2)cc1: 29.4

**C6H8FNO3S (±0.2 kcal/mol)**

C[S@](=O)[C@@H]1C(=O)NC(=O)[C@H]1CF: 0.0
C[S@](=O)[C@H]1C(=O)NC(=O)[C@@H]1CF: 0.9
C[S@](=O)[C@H]1C(=O)NC(=O)[C@H]1CF: 2.6
C[S@](=O)[C@@H]1C(=O)NC(=O)[C@@H]1CF: 3.2